Computed vibrations (isolated molecules, harmonic)

C#CCC(C)(C)[C@]12CCC[C@H]1C2, C12H18:

Frequencies (harmonic, cm-1): 42, 72, 130, 164, 229, 241, 253, 265, 287, 297, 332, 346, 387, 415, 442, 452, 531, 588, 626, 639, 643, 661, 806, 830, 854, 893, 901, 913, 923, 939, 954, 972, 979, 1002, 1012, 1035, 1040, 1066, 1088, 1122, 1162, 1179, 1194, 1209, 1233, 1238, 1276, 1296, 1321, 1336, 1344, 1349, 1357, 1401, 1413, 1424, 1482, 1490, 1494, 1495, 1497, 1502, 1514, 1519, 1528, 2170, 3027, 3038, 3039, 3040, 3044, 3062, 3080, 3084, 3088, 3101, 3108, 3112, 3113, 3127, 3142, 3193, 3228, 3462
Zero-point energy: 168.5 kcal/mol
Entropy at 298.15 K (vibrations below 60 cm^-1 counted as 60): 446.5 J/(mol K)
Rotational constants (GHz): 1.200, 0.920, 0.717

C#CCC(C)(C)[C@H]1C[C@H](Cl)N[C@H]1N[C@@H](O)c1noc(Cl)n1, C13H18Cl2N4O2:

Frequencies (harmonic, cm-1): 17, 26, 36, 56, 60, 69, 89, 99, 120, 135, 165, 189, 212, 228, 240, 259, 272, 279, 304, 322, 342, 348, 359, 368, 377, 397, 429, 450, 464, 508, 528, 567, 587, 625, 641, 653, 665, 686, 697, 752, 786, 799, 805, 826, 892, 900, 905, 951, 959, 974, 977, 986, 997, 1001, 1022, 1035, 1042, 1055, 1091, 1140, 1145, 1173, 1177, 1202, 1229, 1253, 1255, 1271, 1278, 1279, 1297, 1314, 1319, 1349, 1367, 1382, 1387, 1391, 1404, 1420, 1429, 1433, 1454, 1476, 1488, 1492, 1510, 1514, 1522, 1528, 1546, 1611, 2172, 3025, 3029, 3033, 3041, 3049, 3058, 3079, 3106, 3109, 3111, 3133, 3145, 3147, 3150, 3463, 3510, 3605, 3794
Zero-point energy: 195.0 kcal/mol
Entropy at 298.15 K (vibrations below 60 cm^-1 counted as 60): 640.4 J/(mol K)
Rotational constants (GHz): 0.335, 0.137, 0.109

C#CCC(C)(C)[C@H]1C[C@@H](Cl)N[C@@H]1N[C@H](O)c1noc(Cl)n1, C13H18Cl2N4O2:

Frequencies (harmonic, cm-1): 20, 32, 39, 48, 78, 91, 101, 112, 137, 147, 150, 192, 224, 240, 250, 267, 278, 306, 324, 340, 351, 359, 370, 380, 388, 438, 439, 465, 474, 498, 530, 563, 574, 584, 645, 652, 688, 689, 714, 738, 781, 789, 831, 860, 875, 904, 906, 932, 954, 958, 981, 989, 1003, 1029, 1036, 1042, 1052, 1082, 1113, 1136, 1142, 1165, 1199, 1214, 1232, 1246, 1251, 1264, 1276, 1281, 1306, 1325, 1337, 1348, 1354, 1366, 1380, 1392, 1409, 1423, 1430, 1433, 1460, 1465, 1489, 1491, 1503, 1511, 1518, 1528, 1552, 1602, 2163, 3027, 3031, 3038, 3042, 3062, 3077, 3083, 3096, 3106, 3108, 3116, 3124, 3145, 3153, 3453, 3534, 3544, 3760
Zero-point energy: 195.5 kcal/mol
Entropy at 298.15 K (vibrations below 60 cm^-1 counted as 60): 625.8 J/(mol K)
Rotational constants (GHz): 0.382, 0.170, 0.130

C#CCC(C)(C)[C@H]1CCCc2nsnc2[C@@H]1/N=C\C1CC1, C17H23N3S:

Frequencies (harmonic, cm-1): 18, 28, 55, 63, 77, 93, 106, 112, 144, 166, 185, 199, 217, 242, 252, 254, 271, 306, 317, 347, 355, 365, 381, 386, 410, 416, 442, 497, 525, 534, 567, 609, 637, 637, 644, 649, 734, 762, 774, 781, 809, 813, 834, 840, 846, 878, 891, 898, 900, 916, 946, 955, 957, 979, 982, 986, 1004, 1013, 1039, 1057, 1077, 1084, 1098, 1125, 1131, 1157, 1180, 1194, 1206, 1214, 1217, 1223, 1236, 1252, 1277, 1290, 1307, 1310, 1338, 1352, 1357, 1366, 1376, 1378, 1398, 1408, 1409, 1428, 1429, 1460, 1470, 1475, 1487, 1489, 1495, 1501, 1512, 1513, 1514, 1521, 1553, 1698, 2170, 3020, 3032, 3034, 3036, 3039, 3042, 3052, 3057, 3071, 3084, 3089, 3101, 3105, 3112, 3118, 3123, 3126, 3147, 3151, 3213, 3236, 3249, 3462
Zero-point energy: 233.7 kcal/mol
Entropy at 298.15 K (vibrations below 60 cm^-1 counted as 60): 617.5 J/(mol K)
Rotational constants (GHz): 0.362, 0.241, 0.166

C#CCC(C)(C)c1c(COc2cscn2)nc([C@H](C)OC)n1C#C, C18H21N3O2S:

Frequencies (harmonic, cm-1): 17, 23, 28, 34, 41, 58, 66, 92, 101, 125, 136, 142, 153, 167, 175, 207, 218, 234, 247, 255, 264, 279, 281, 301, 329, 344, 364, 372, 372, 400, 422, 445, 459, 488, 503, 515, 555, 562, 573, 581, 617, 643, 653, 658, 667, 669, 713, 716, 723, 747, 780, 813, 848, 871, 876, 895, 901, 911, 958, 960, 964, 993, 1005, 1024, 1035, 1047, 1089, 1099, 1132, 1166, 1167, 1185, 1186, 1188, 1216, 1236, 1245, 1267, 1277, 1315, 1318, 1343, 1350, 1360, 1368, 1372, 1402, 1413, 1417, 1422, 1426, 1447, 1481, 1483, 1492, 1497, 1500, 1500, 1508, 1512, 1514, 1514, 1535, 1575, 1587, 1625, 2174, 2213, 3002, 3017, 3036, 3042, 3047, 3054, 3061, 3088, 3107, 3110, 3117, 3135, 3138, 3142, 3144, 3145, 3149, 3237, 3276, 3461, 3467
Zero-point energy: 225.4 kcal/mol
Entropy at 298.15 K (vibrations below 60 cm^-1 counted as 60): 703.4 J/(mol K)
Rotational constants (GHz): 0.347, 0.126, 0.109

C#CCC(C)(C)c1c(F)nnnc1S(=O)(=O)CF, C10H11F2N3O2S:

Frequencies (harmonic, cm-1): 23, 49, 57, 75, 96, 118, 138, 174, 193, 204, 232, 249, 260, 274, 279, 289, 317, 337, 342, 376, 382, 415, 442, 504, 513, 533, 560, 578, 618, 624, 652, 653, 666, 767, 813, 817, 873, 914, 937, 953, 965, 971, 1007, 1050, 1060, 1092, 1124, 1167, 1178, 1204, 1217, 1237, 1255, 1295, 1316, 1347, 1362, 1393, 1402, 1408, 1432, 1462, 1489, 1493, 1501, 1514, 1522, 1540, 1567, 2176, 3038, 3055, 3068, 3075, 3116, 3125, 3134, 3136, 3183, 3188, 3460
Zero-point energy: 131.0 kcal/mol
Entropy at 298.15 K (vibrations below 60 cm^-1 counted as 60): 559.8 J/(mol K)
Rotational constants (GHz): 0.603, 0.330, 0.278